Geometry (calculated, isolated molecules, Å, at the energy minimum)

FC(F)/C=C/C=C\c1cccs1, C9H8F2S

20
FC(F)/C=C/C=C\c1cccs1 C9H8F2S
S -1.81 2.95 0.35
H 2.46 0.87 1.02
C -3.26 2.09 0.10
H -4.17 2.62 -0.14
C -1.74 0.40 0.56
C -0.92 1.50 0.65
C 1.45 0.69 0.65
H 0.80 2.46 1.55
C 1.27 -0.48 -0.18
C 2.21 -1.41 -0.36
C 2.00 -2.57 -1.25
F 2.95 -2.61 -2.22
H 1.02 -2.57 -1.74
H 0.33 -0.57 -0.71
C -3.08 0.74 0.24
C 0.50 1.59 0.98
H -1.41 -0.60 0.77
F 2.12 -3.74 -0.56
H 3.17 -1.37 0.15
H -3.88 0.02 0.14

Rotational constants (GHz): 1.959, 0.291, 0.271

FC(F)/C=C\C=C/c1cccs1, C9H8F2S

20
FC(F)/C=C\C=C/c1cccs1 C9H8F2S
C 2.20 -0.33 1.28
F 3.21 -1.79 2.81
C -0.06 -1.17 0.66
H -3.87 2.64 -1.99
C 0.94 -0.14 0.88
C -1.66 0.23 -0.67
H 0.11 -2.15 1.08
H 0.61 0.88 0.72
C -1.23 -0.98 0.02
C 2.83 -1.66 1.50
H -1.32 2.99 -2.53
H 0.15 1.07 -1.51
H -1.94 -1.80 0.01
C -0.92 1.15 -1.37
H 2.21 -2.51 1.25
C -1.72 2.18 -1.95
S -3.34 0.62 -0.74
H 2.86 0.51 1.46
C -3.05 2.02 -1.68
F 3.98 -1.75 0.77

Rotational constants (GHz): 2.573, 0.279, 0.263

F/C=C/C=C\CCl, C5H6ClF

13
F/C=C/C=C\CCl C5H6ClF
C 1.64 -1.00 -0.52
H 0.32 -2.25 0.69
C -0.56 -0.36 0.52
C -1.63 1.80 0.37
H 1.73 0.04 -0.84
Cl 1.63 -2.00 -2.01
H -1.40 -0.68 1.14
H 2.53 -1.28 0.02
H 0.13 1.39 -0.63
F -1.71 3.06 -0.08
H -2.46 1.54 1.02
C 0.41 -1.25 0.28
C -0.63 1.00 0.03

Rotational constants (GHz): 5.742, 0.720, 0.670

F/C=C\C=C/CCl, C5H6ClF

13
F/C=C\C=C/CCl C5H6ClF
C 1.46 1.09 1.68
C -0.58 -1.19 -1.48
C 0.86 0.36 0.74
H 0.45 -1.41 -1.23
C -0.49 0.63 0.26
H -1.00 1.45 0.74
Cl -1.52 -2.69 -1.14
C -1.13 -0.05 -0.70
H 1.43 -0.46 0.34
H 2.46 0.92 2.06
F 0.86 2.14 2.25
H -2.14 0.24 -0.95
H -0.66 -1.03 -2.55

Rotational constants (GHz): 7.495, 0.715, 0.693

F/C=C\C=C\CCl, C5H6ClF

13
F/C=C\C=C\CCl C5H6ClF
C -2.19 0.50 -0.39
F 1.98 -1.87 1.52
H -2.70 0.32 -1.34
H 1.99 0.55 -0.70
H -0.28 -0.92 0.86
C -0.72 0.57 -0.55
C 1.56 -0.17 -0.01
H -2.49 -0.25 0.33
C 2.41 -0.95 0.64
Cl -2.84 2.08 0.19
C 0.12 -0.21 0.15
H -0.33 1.29 -1.25
H 3.49 -0.93 0.55

Rotational constants (GHz): 7.608, 0.655, 0.640

F/C=C/C=C/Cl, C4H4ClF

10
F/C=C/C=C/Cl C4H4ClF
H 2.21 0.04 -0.87
C -1.75 0.42 0.04
F 2.70 -1.16 0.68
C 0.52 -0.40 0.39
C -0.47 0.36 -0.35
H -2.13 -0.07 0.92
H 0.22 -0.94 1.28
H -0.16 0.89 -1.24
Cl -2.93 1.32 -0.83
C 1.79 -0.46 -0.01

Rotational constants (GHz): 29.608, 0.817, 0.795